Calculated reaction enthalpies from bond strengths (isolated molecules, 298.15 K, bond dissociation enthalpies in kJ/mol, ±2 kJ/mol):

CS(=O)(=O)C(O)(O)Cc1ccc(Cl)cc1 + water (O) -> OCc1ccc(Cl)cc1 + CS(=O)(=O)C(O)O: ΔH 92 kJ/mol
  broken: C-C in CS(=O)(=O)C(O)(O)Cc1ccc(Cl)cc1 325, O-H in water (O) 496
  formed: C-O in OCc1ccc(Cl)cc1 336, C-H in CS(=O)(=O)C(O)O 393

CSC(C)(O)O + hydrogen ([H][H]) -> CSC(C)O + water (O): ΔH -50 kJ/mol
  broken: C-O in CSC(C)(O)O 397, H-H in hydrogen ([H][H]) 435
  formed: C-H in CSC(C)O 386, O-H in water (O) 496

CSC(O)(O)CC1CC1 + hydrogen bromide (Br) -> bromocyclopropane (BrC1CC1) + CSC(C)(O)O: ΔH 32 kJ/mol
  broken: C-C in CSC(O)(O)CC1CC1 416, Br-H in hydrogen bromide (Br) 365
  formed: C-Br in bromocyclopropane (BrC1CC1) 324, C-H in CSC(C)(O)O 425

CSCC(O)(O)OC(C)=O + ammonia (N) -> methylamine (CN) + CC(=O)OC(O)(O)CS: ΔH 41 kJ/mol
  broken: C-S in CSCC(O)(O)OC(C)=O 311, N-H in ammonia (N) 449
  formed: C-N in methylamine (CN) 352, S-H in CC(=O)OC(O)(O)CS 367